Bond dissociation enthalpies (computed, gas phase, 298.15 K, some bonds left out, from a machine-learned potential, ±1.9 kJ/mol)

OC1Cc2ccccc21

bond  radicals formed         bond dissociation enthalpy (kJ/mol)
C-H   OC1Cc2ccc[c]c21 + [H]   472
C-H   OC1Cc2[c]cccc21 + [H]   471
C-H   OC1Cc2cc[c]cc21 + [H]   470
C-H   OC1Cc2c[c]ccc21 + [H]   469
O-H   [O]C1Cc2ccccc21 + [H]   440
C-H   OC1[CH]c2ccccc21 + [H]  386
C-O   [OH] + [CH]1Cc2ccccc21  370
C-H   O[C]1Cc2ccccc21 + [H]   370

O=C(C=CO)CS

bond  radicals formed        bond dissociation enthalpy (kJ/mol)
C-O   [CH]=CC(=O)CS + [OH]   500
C-H   O=C([C]=CO)CS + [H]    488
C-C   O=[C]CS + [CH]=CO      450
O-H   [O]C=CC(=O)CS + [H]    394
S-H   O=C(C=CO)C[S] + [H]    367
C-C   O=[C]C=CO + [CH2]S     338
C-H   O=C([CH]S)C=CO + [H]   337
C-S   [CH2]C(=O)C=CO + [SH]  283